Vibrations (calculated, gas phase, harmonic)

**Cc1nsnc1COc1ccccc1, C10H10N2OS**

Harmonic vibrations (cm^-1): 23, 33, 65, 130, 149, 195, 228, 262, 292, 323, 396, 422, 491, 518, 538, 558, 604, 622, 654, 704, 748, 766, 788, 798, 838, 848, 854, 906, 980, 998, 1012, 1014, 1036, 1047, 1067, 1086, 1108, 1171, 1198, 1199, 1254, 1285, 1329, 1360, 1363, 1396, 1412, 1461, 1483, 1491, 1492, 1507, 1534, 1548, 1638, 1651, 3052, 3057, 3111, 3119, 3157, 3185, 3192, 3203, 3212, 3221
Zero-point energy: 116.3 kcal/mol
Entropy at 298.15 K (vibrations below 60 cm^-1 counted as 60): 458.6 J/(mol K)
Rotational constants (GHz): 1.176, 0.400, 0.364

**Cc1nsnc1N[C@H]1CCC[C@@H](C(C)(C)C)S1, C12H21N3S2**

Harmonic vibrations (cm^-1): 24, 30, 34, 58, 86, 135, 154, 158, 193, 215, 229, 238, 257, 267, 274, 295, 315, 322, 351, 376, 388, 400, 426, 439, 475, 510, 520, 536, 585, 605, 663, 691, 730, 739, 774, 809, 840, 862, 893, 912, 936, 949, 952, 962, 968, 1010, 1018, 1039, 1049, 1058, 1059, 1109, 1128, 1134, 1161, 1194, 1219, 1237, 1259, 1266, 1281, 1286, 1310, 1328, 1341, 1367, 1388, 1392, 1401, 1404, 1407, 1412, 1433, 1470, 1479, 1486, 1486, 1490, 1493, 1493, 1496, 1497, 1510, 1515, 1525, 1552, 1588, 3002, 3020, 3023, 3028, 3030, 3032, 3033, 3039, 3070, 3079, 3087, 3089, 3092, 3100, 3104, 3107, 3114, 3118, 3121, 3155, 3580
Zero-point energy: 203.5 kcal/mol
Entropy at 298.15 K (vibrations below 60 cm^-1 counted as 60): 571.2 J/(mol K)
Rotational constants (GHz): 0.720, 0.195, 0.178

**Cc1oc(Br)c(NS(=O)(=O)c2cc([Si](C)(C)C)ccn2)c1C=O, C14H17BrN2O4SSi**

Harmonic vibrations (cm^-1): 13, 20, 28, 50, 65, 65, 72, 84, 96, 100, 142, 156, 163, 172, 174, 176, 181, 189, 194, 200, 207, 243, 251, 256, 281, 291, 313, 333, 344, 368, 385, 421, 430, 444, 503, 552, 582, 589, 627, 629, 654, 656, 682, 702, 707, 708, 720, 752, 768, 769, 777, 803, 858, 861, 870, 872, 877, 887, 936, 992, 997, 1005, 1012, 1067, 1105, 1120, 1130, 1175, 1189, 1226, 1235, 1254, 1290, 1292, 1295, 1299, 1315, 1352, 1394, 1407, 1420, 1449, 1457, 1457, 1460, 1469, 1470, 1470, 1476, 1486, 1494, 1497, 1568, 1609, 1623, 1651, 1744, 3021, 3021, 3028, 3028, 3046, 3102, 3110, 3110, 3112, 3112, 3113, 3116, 3171, 3172, 3189, 3191, 3537
Zero-point energy: 185.0 kcal/mol
Entropy at 298.15 K (vibrations below 60 cm^-1 counted as 60): 719.2 J/(mol K)
Rotational constants (GHz): 0.212, 0.166, 0.156

**Cc1oc(C#C[C@H](F)S(=O)(=O)c2noc(SC(C)C)n2)nc1Cl, C12H11ClFN3O4S2**

Harmonic vibrations (cm^-1): 12, 18, 24, 40, 47, 57, 64, 73, 86, 110, 120, 143, 167, 202, 213, 217, 228, 231, 237, 248, 256, 275, 295, 306, 328, 345, 364, 376, 413, 414, 424, 458, 517, 544, 572, 576, 631, 647, 650, 660, 680, 724, 735, 740, 763, 907, 911, 942, 969, 972, 992, 995, 1018, 1059, 1068, 1088, 1119, 1139, 1148, 1191, 1192, 1208, 1215, 1244, 1296, 1306, 1322, 1341, 1343, 1364, 1408, 1425, 1427, 1428, 1480, 1485, 1491, 1496, 1496, 1505, 1516, 1538, 1565, 1652, 2313, 3036, 3038, 3053, 3095, 3097, 3110, 3119, 3124, 3134, 3142, 3153
Zero-point energy: 144.3 kcal/mol
Entropy at 298.15 K (vibrations below 60 cm^-1 counted as 60): 686.6 J/(mol K)
Rotational constants (GHz): 0.273, 0.151, 0.116